Effects of one substituent, computed (gas phase, 298.15 K, from a machine-learned potential, ±2 kJ/mol):

Bond dissociation enthalpy:

| substituent | molecule | product | bond dissociation enthalpy (kJ/mol) |
| --- | --- | --- | --- |
| tert-butyl | CC(C)(C)N(CC#N)C(=O)O | CC(C)(C)N([C]=O)CC#N + [OH] | 442 |
| propynyl | CC#CN(CC#N)C(=O)O | CC#CN([C]=O)CC#N + [OH] | 461 |
| cyclobutyl | N#CCN(C(=O)O)C1CCC1 | N#CCN([C]=O)C1CCC1 + [OH] | 452 |
| acetoxy | CC(=O)ON(CC#N)C(=O)O | CC(=O)ON([C]=O)CC#N + [OH] | 451 |
| cyanomethyl | N#CCN(CC#N)C(=O)O | N#CCN([C]=O)CC#N + [OH] | 458 |

Proton affinity:

| substituent | molecule | product | proton affinity (kJ/mol) |
| --- | --- | --- | --- |
| cyanomethyl | CC(=O)C(=O)CC#N | CC(=[OH+])C(=O)CC#N | 750 |
| allyl | C=CCC(=O)C(C)=O | C=CCC(=O)C(C)=[OH+] | 799 |
| propargyl | C#CCC(=O)C(C)=O | C#CCC(=O)C(C)=[OH+] | 788 |
| tert-butyl | CC(=O)C(=O)C(C)(C)C | CC(=[OH+])C(=O)C(C)(C)C | 805 |
| fluoromethyl | CC(=O)C(=O)CF | CC(=[OH+])C(=O)CF | 770 |